**Bond dissociation enthalpies of C#CCC1CSCS1 (calculated, gas phase, 298.15 K, ±0.5 kcal/mol)**

bond: radicals formed, bond dissociation enthalpy (kcal/mol)
C-H: [C]#CCC1CSCS1 + [H], 133.4
C-C: [C]#C + [CH2]C1CSCS1, 124.2
C-H: C#CC[C]1CSCS1 + [H], 92.9
C-H: C#CCC1[CH]SCS1 + [H], 92.3
C-H: C#C[CH]C1CSCS1 + [H], 89.2
C-H: C#CCC1CS[CH]S1 + [H], 86.3
C-C: C#C[CH2] + [CH]1CSCS1, 70.8